**Computed conformers of CC(=O)O/C=N/OC(=O)COC(F)(F)F (isolated molecules, atoms numbered as in the SMILES, hydrogens last, ±0.4 kJ/mol)**

| conformer | shape | energy above the lowest (kJ/mol) |
| --- | --- | --- |
| 1 | C1-C2-O4-C5 -180°; C2-O4-C5-N6 179°; C5-N6-O7-C8 178°; N6-O7-C8-O9 179°; O7-C8-C10-O11 179° | 0.00 |
| 2 | C1-C2-O4-C5 -179°; C2-O4-C5-N6 -179°; C5-N6-O7-C8 163°; N6-O7-C8-O9 -7°; O7-C8-C10-O11 172° | 2.44 |
| 3 | C1-C2-O4-C5 -179°; C2-O4-C5-N6 -179°; C5-N6-O7-C8 -177°; N6-O7-C8-O9 2°; O7-C8-C10-O11 11° | 3.46 |